Bond strengths, computed (isolated molecules, 298.15 K, ±0.7 kcal/mol)

CC(=O)Nc1ccc2ccc(C(C)(C)C)nc2c1:

{"bond": "C-C", "radicals_formed": "[CH3] + CC(C)(C)c1ccc2ccc(N[C]=O)cc2n1", "bond_dissociation_enthalpy_kcal_per_mol": 87.9}
{"bond": "C-N", "radicals_formed": "C[C]=O + CC(C)(C)c1ccc2ccc([NH])cc2n1", "bond_dissociation_enthalpy_kcal_per_mol": 82.4}
{"bond": "C-N", "radicals_formed": "CC([NH])=O + CC(C)(C)c1ccc2cc[c]cc2n1", "bond_dissociation_enthalpy_kcal_per_mol": 110.0}
{"bond": "C-C", "radicals_formed": "CC(=O)Nc1ccc2cc[c]nc2c1 + C[C](C)C", "bond_dissociation_enthalpy_kcal_per_mol": 94.7}
{"bond": "C-C", "radicals_formed": "C[C](C)c1ccc2ccc(NC(C)=O)cc2n1 + [CH3]", "bond_dissociation_enthalpy_kcal_per_mol": 77.4}
{"bond": "C-H", "radicals_formed": "[CH2]C(=O)Nc1ccc2ccc(C(C)(C)C)nc2c1 + [H]", "bond_dissociation_enthalpy_kcal_per_mol": 97.9}
{"bond": "N-H", "radicals_formed": "CC(=O)[N]c1ccc2ccc(C(C)(C)C)nc2c1 + [H]", "bond_dissociation_enthalpy_kcal_per_mol": 96.0}
{"bond": "C-H", "radicals_formed": "CC(=O)Nc1[c]cc2ccc(C(C)(C)C)nc2c1 + [H]", "bond_dissociation_enthalpy_kcal_per_mol": 113.5}
{"bond": "C-H", "radicals_formed": "CC(=O)Nc1c[c]c2ccc(C(C)(C)C)nc2c1 + [H]", "bond_dissociation_enthalpy_kcal_per_mol": 112.8}
{"bond": "C-H", "radicals_formed": "CC(=O)Nc1ccc2[c]cc(C(C)(C)C)nc2c1 + [H]", "bond_dissociation_enthalpy_kcal_per_mol": 112.1}
{"bond": "C-H", "radicals_formed": "CC(=O)Nc1ccc2c[c]c(C(C)(C)C)nc2c1 + [H]", "bond_dissociation_enthalpy_kcal_per_mol": 111.8}
{"bond": "C-H", "radicals_formed": "[CH2]C(C)(C)c1ccc2ccc(NC(C)=O)cc2n1 + [H]", "bond_dissociation_enthalpy_kcal_per_mol": 101.9}
{"bond": "C-H", "radicals_formed": "CC(=O)Nc1[c]c2nc(C(C)(C)C)ccc2cc1 + [H]", "bond_dissociation_enthalpy_kcal_per_mol": 115.3}

CC(=O)Nc1ccc2ccc(C(F)(F)F)cc2n1:

{"bond": "C-C", "radicals_formed": "[CH3] + O=[C]Nc1ccc2ccc(C(F)(F)F)cc2n1", "bond_dissociation_enthalpy_kcal_per_mol": 89.0}
{"bond": "C-N", "radicals_formed": "C[C]=O + [NH]c1ccc2ccc(C(F)(F)F)cc2n1", "bond_dissociation_enthalpy_kcal_per_mol": 88.1}
{"bond": "C-N", "radicals_formed": "CC([NH])=O + FC(F)(F)c1ccc2cc[c]nc2c1", "bond_dissociation_enthalpy_kcal_per_mol": 110.8}
{"bond": "C-C", "radicals_formed": "CC(=O)Nc1ccc2cc[c]cc2n1 + F[C](F)F", "bond_dissociation_enthalpy_kcal_per_mol": 110.5}
{"bond": "C-F", "radicals_formed": "CC(=O)Nc1ccc2ccc([C](F)F)cc2n1 + [F]", "bond_dissociation_enthalpy_kcal_per_mol": 118.3}
{"bond": "C-H", "radicals_formed": "[CH2]C(=O)Nc1ccc2ccc(C(F)(F)F)cc2n1 + [H]", "bond_dissociation_enthalpy_kcal_per_mol": 98.0}
{"bond": "N-H", "radicals_formed": "CC(=O)[N]c1ccc2ccc(C(F)(F)F)cc2n1 + [H]", "bond_dissociation_enthalpy_kcal_per_mol": 105.6}
{"bond": "C-H", "radicals_formed": "CC(=O)Nc1[c]cc2ccc(C(F)(F)F)cc2n1 + [H]", "bond_dissociation_enthalpy_kcal_per_mol": 114.0}
{"bond": "C-H", "radicals_formed": "CC(=O)Nc1c[c]c2ccc(C(F)(F)F)cc2n1 + [H]", "bond_dissociation_enthalpy_kcal_per_mol": 113.1}
{"bond": "C-H", "radicals_formed": "CC(=O)Nc1ccc2[c]cc(C(F)(F)F)cc2n1 + [H]", "bond_dissociation_enthalpy_kcal_per_mol": 113.5}
{"bond": "C-H", "radicals_formed": "CC(=O)Nc1ccc2c[c]c(C(F)(F)F)cc2n1 + [H]", "bond_dissociation_enthalpy_kcal_per_mol": 114.7}
{"bond": "C-H", "radicals_formed": "CC(=O)Nc1ccc2ccc(C(F)(F)F)[c]c2n1 + [H]", "bond_dissociation_enthalpy_kcal_per_mol": 116.4}

CC(=O)Nc1ccc2ccc(C(F)(F)F)nc2c1:

{"bond": "C-C", "radicals_formed": "[CH3] + O=[C]Nc1ccc2ccc(C(F)(F)F)nc2c1", "bond_dissociation_enthalpy_kcal_per_mol": 88.5}
{"bond": "C-N", "radicals_formed": "C[C]=O + [NH]c1ccc2ccc(C(F)(F)F)nc2c1", "bond_dissociation_enthalpy_kcal_per_mol": 83.0}
{"bond": "C-N", "radicals_formed": "CC([NH])=O + FC(F)(F)c1ccc2cc[c]cc2n1", "bond_dissociation_enthalpy_kcal_per_mol": 110.4}
{"bond": "C-C", "radicals_formed": "CC(=O)Nc1ccc2cc[c]nc2c1 + F[C](F)F", "bond_dissociation_enthalpy_kcal_per_mol": 102.9}
{"bond": "C-F", "radicals_formed": "CC(=O)Nc1ccc2ccc([C](F)F)nc2c1 + [F]", "bond_dissociation_enthalpy_kcal_per_mol": 117.8}
{"bond": "C-H", "radicals_formed": "[CH2]C(=O)Nc1ccc2ccc(C(F)(F)F)nc2c1 + [H]", "bond_dissociation_enthalpy_kcal_per_mol": 98.0}
{"bond": "N-H", "radicals_formed": "CC(=O)[N]c1ccc2ccc(C(F)(F)F)nc2c1 + [H]", "bond_dissociation_enthalpy_kcal_per_mol": 97.3}
{"bond": "C-H", "radicals_formed": "CC(=O)Nc1[c]cc2ccc(C(F)(F)F)nc2c1 + [H]", "bond_dissociation_enthalpy_kcal_per_mol": 113.3}
{"bond": "C-H", "radicals_formed": "CC(=O)Nc1c[c]c2ccc(C(F)(F)F)nc2c1 + [H]", "bond_dissociation_enthalpy_kcal_per_mol": 113.2}
{"bond": "C-H", "radicals_formed": "CC(=O)Nc1ccc2[c]cc(C(F)(F)F)nc2c1 + [H]", "bond_dissociation_enthalpy_kcal_per_mol": 113.1}
{"bond": "C-H", "radicals_formed": "CC(=O)Nc1ccc2c[c]c(C(F)(F)F)nc2c1 + [H]", "bond_dissociation_enthalpy_kcal_per_mol": 114.7}
{"bond": "C-H", "radicals_formed": "CC(=O)Nc1[c]c2nc(C(F)(F)F)ccc2cc1 + [H]", "bond_dissociation_enthalpy_kcal_per_mol": 115.8}

CC(=O)Nc1ccc2ccc(C(N)=O)cc2n1:

{"bond": "C-C", "radicals_formed": "[CH3] + NC(=O)c1ccc2ccc(N[C]=O)nc2c1", "bond_dissociation_enthalpy_kcal_per_mol": 88.7}
{"bond": "C-N", "radicals_formed": "C[C]=O + [NH]c1ccc2ccc(C(N)=O)cc2n1", "bond_dissociation_enthalpy_kcal_per_mol": 87.4}
{"bond": "C-N", "radicals_formed": "CC([NH])=O + NC(=O)c1ccc2cc[c]nc2c1", "bond_dissociation_enthalpy_kcal_per_mol": 110.3}
{"bond": "C-C", "radicals_formed": "CC(=O)Nc1ccc2cc[c]cc2n1 + N[C]=O", "bond_dissociation_enthalpy_kcal_per_mol": 100.6}
{"bond": "C-N", "radicals_formed": "CC(=O)Nc1ccc2ccc([C]=O)cc2n1 + [NH2]", "bond_dissociation_enthalpy_kcal_per_mol": 98.3}
{"bond": "C-H", "radicals_formed": "[CH2]C(=O)Nc1ccc2ccc(C(N)=O)cc2n1 + [H]", "bond_dissociation_enthalpy_kcal_per_mol": 97.9}
{"bond": "N-H", "radicals_formed": "CC(=O)[N]c1ccc2ccc(C(N)=O)cc2n1 + [H]", "bond_dissociation_enthalpy_kcal_per_mol": 104.6}
{"bond": "C-H", "radicals_formed": "CC(=O)Nc1[c]cc2ccc(C(N)=O)cc2n1 + [H]", "bond_dissociation_enthalpy_kcal_per_mol": 114.0}
{"bond": "C-H", "radicals_formed": "CC(=O)Nc1c[c]c2ccc(C(N)=O)cc2n1 + [H]", "bond_dissociation_enthalpy_kcal_per_mol": 113.0}
{"bond": "C-H", "radicals_formed": "CC(=O)Nc1ccc2[c]cc(C(N)=O)cc2n1 + [H]", "bond_dissociation_enthalpy_kcal_per_mol": 113.1}
{"bond": "C-H", "radicals_formed": "CC(=O)Nc1ccc2c[c]c(C(N)=O)cc2n1 + [H]", "bond_dissociation_enthalpy_kcal_per_mol": 112.0}
{"bond": "N-H", "radicals_formed": "CC(=O)Nc1ccc2ccc(C([NH])=O)cc2n1 + [H]", "bond_dissociation_enthalpy_kcal_per_mol": 110.7}
{"bond": "C-H", "radicals_formed": "CC(=O)Nc1ccc2ccc(C(N)=O)[c]c2n1 + [H]", "bond_dissociation_enthalpy_kcal_per_mol": 112.8}